Electron affinities of radicals, calculated (isolated molecules, 298.15 K, ±3 kJ/mol)

radical: anion, electron affinity (kJ/mol)
- [O]P(=O)(O)OP(=O)(O)OCc1ccc(Cl)cc1: O=P([O-])(O)OP(=O)(O)OCc1ccc(Cl)cc1, 510.9
- [O]P(=O)(OCc1ccc(Cl)cc1)OP(=O)(O)O: O=P(O)(O)OP(=O)([O-])OCc1ccc(Cl)cc1, 537.4
- [O]P(=O)(O)OP(=O)(O)OCc1ccc(F)cc1: O=P([O-])(O)OP(=O)(O)OCc1ccc(F)cc1, 517.4
- [O]P(=O)(OCc1ccc(F)cc1)OP(=O)(O)O: O=P(O)(O)OP(=O)([O-])OCc1ccc(F)cc1, 534.1
- [O]P(=O)(O)OP(=O)(O)OCc1ccccc1: O=P([O-])(O)OP(=O)(O)OCc1ccccc1, 528.0
- [O]P(=O)(OCc1ccccc1)OP(=O)(O)O: O=P(O)(O)OP(=O)([O-])OCc1ccccc1, 535.2
- [O]P(=O)(O)OP(=O)(O)OCc1ccco1: O=P([O-])(O)OP(=O)(O)OCc1ccco1, 512.4
- [O]P(=O)(OCc1ccco1)OP(=O)(O)O: O=P(O)(O)OP(=O)([O-])OCc1ccco1, 524.8